Distorted molecules: calculated positions (Å) and forces (eV/Å, ±0.009); atoms in the order of the SMILES, hydrogens last

**C/C(O)=C/P(C)C**

Energy above the relaxed shape: 5.131 eV

C1: at (0.442, 2.800, 0.312); force (2.280, 9.753, 4.888)
C2: at (0.529, 1.538, 0.765); force (0.447, -7.297, -3.208)
O3: at (1.482, 1.105, 1.602); force (0.330, 11.009, 0.090)
C4: at (-0.006, 0.622, -0.093); force (1.334, -2.503, 4.063)
P5: at (0.189, -1.115, 0.271); force (0.268, -2.363, -0.561)
C6: at (-1.531, -1.899, 0.467); force (-1.035, 4.847, -1.746)
C7: at (0.581, -1.848, -1.461); force (-8.459, 12.178, 1.470)
H8: at (0.120, 3.410, 1.339); force (0.339, -0.918, -1.695)
H9: at (1.469, 3.415, 0.340); force (-1.869, -1.618, -0.917)
H10: at (-0.306, 3.228, -0.302); force (-0.366, -0.683, -1.249)
H11: at (1.488, 0.273, 1.747); force (-0.394, -9.104, 1.088)
H12: at (-0.587, 0.729, -0.880); force (-2.714, 1.773, -3.437)
H13: at (-2.170, -1.558, -0.469); force (1.046, -0.407, 1.756)
H14: at (-2.001, -1.419, 1.371); force (0.350, -1.103, -0.781)
H15: at (-1.514, -2.923, 0.367); force (0.244, -2.283, 0.571)
H16: at (-0.215, -1.325, -2.285); force (1.900, -1.615, 2.160)
H17: at (0.554, -2.734, -1.500); force (-0.954, -12.409, -0.286)
H18: at (1.425, -1.553, -1.739); force (7.252, 2.745, -2.203)

**CC(=O)CCC(=O)N=[N+]=[N-]**

Energy above the relaxed shape: 1.982 eV

C1: at (1.648, -0.071, 2.107); force (-0.403, -0.618, 4.999)
C2: at (1.155, -0.481, 0.862); force (-0.012, 1.050, -5.860)
O3: at (1.786, -0.318, -0.210); force (-0.345, -0.556, 2.112)
C4: at (-0.257, -0.899, 0.701); force (-1.599, -0.725, 2.762)
C5: at (-0.803, -0.833, -0.681); force (0.235, -1.559, -1.614)
C6: at (-0.934, 0.518, -1.205); force (1.526, 7.273, 3.401)
O7: at (-0.730, 1.627, -0.421); force (-1.289, -5.901, -4.412)
N8: at (-1.223, 0.644, -2.594); force (0.538, -2.340, 1.336)
N9: at (-1.191, 1.758, -3.053); force (-2.212, 8.944, -2.304)
N10: at (-1.396, 2.894, -3.448); force (1.726, -6.893, 2.034)
H11: at (1.125, 0.825, 2.509); force (0.133, -0.420, -0.635)
H12: at (2.698, 0.136, 2.111); force (0.525, -0.156, 0.004)
H13: at (1.342, -0.883, 2.914); force (0.931, 1.424, -1.409)
H14: at (-0.348, -1.923, 1.114); force (0.134, 0.088, -0.478)
H15: at (-0.896, -0.360, 1.469); force (0.645, -0.147, -1.109)
H16: at (-0.133, -1.393, -1.419); force (-0.865, 0.622, 1.001)
H17: at (-1.804, -1.286, -0.768); force (0.331, -0.088, 0.174)

**CC(=O)[C@H](C=O)/C=C\C(N)=O**

Energy above the relaxed shape: 6.850 eV

C1: at (2.889, -0.108, 1.125); force (5.189, 4.466, 1.070)
C2: at (1.955, -0.639, 0.187); force (6.389, -8.038, -3.938)
O3: at (2.381, -1.630, -0.587); force (-1.702, 4.049, 2.401)
C4: at (0.612, -0.391, 0.219); force (-4.605, 6.561, 4.068)
C5: at (-0.099, -0.899, 1.496); force (1.092, -4.059, 5.800)
O6: at (0.492, -1.734, 2.355); force (-2.443, 4.186, -4.617)
C7: at (-0.217, -0.679, -0.852); force (-1.414, -5.855, -6.210)
C8: at (-1.378, -0.224, -1.370); force (6.320, 2.878, 8.729)
C9: at (-2.032, 0.776, -0.723); force (-5.654, 11.061, 6.454)
N10: at (-3.089, 1.557, -1.348); force (3.938, -9.452, -6.288)
O11: at (-1.916, 1.415, 0.497); force (1.607, -4.252, -4.201)
H12: at (3.022, 1.092, 0.893); force (-0.706, -2.623, 0.853)
H13: at (4.092, -0.379, 1.202); force (-3.277, -0.184, -1.296)
H14: at (2.659, -0.234, 2.162); force (-0.990, 0.215, 0.529)
H15: at (0.471, 0.884, 0.390); force (0.187, -3.043, -0.163)
H16: at (-1.195, -0.622, 1.844); force (2.194, -0.031, -1.599)
H17: at (0.037, -1.754, -1.500); force (0.062, 3.184, 1.997)
H18: at (-1.781, -0.608, -2.076); force (-4.535, -4.827, -8.647)
H19: at (-3.345, 1.173, -2.344); force (0.389, 1.436, 2.597)
H20: at (-3.527, 2.317, -1.086); force (-2.041, 4.328, 2.461)